Reaction thermochemistry (computed, gas phase, 298.15 K, ±4 kJ/mol)

reaction	heat of reaction (kJ/mol)	Gibbs energy of reaction (kJ/mol)	log10 K
COC(=O)C1C(NC(=O)C2CCC2)N1B(O)O + hydrogen, [H][H] → CCCCC(=O)NC1C(C(=O)OC)N1B(O)O	-111.7	-86.3	15.1